Conformers (computed, gas phase, atoms numbered as in the SMILES, hydrogens last, machine-learned potential, ±0.004 eV)

O[C@@H](CC(F)F)[C@H](O)OC(F)(F)F:

conformer: shape | ΔE (eV)
1: H14-O1-C2-C3 178°; O1-C2-C3-C4 -62°; C2-C3-C4-F5 -63°; O1-C2-C7-O8 177°; C2-C7-O8-H20 173° | 0.000
2: H14-O1-C2-C3 177°; O1-C2-C3-C4 52°; C2-C3-C4-F5 -175°; O1-C2-C7-O8 177°; C2-C7-O8-H20 169° | 0.010
3: H14-O1-C2-C3 -70°; O1-C2-C3-C4 -62°; C2-C3-C4-F5 -66°; O1-C2-C7-O8 -62°; C2-C7-O8-H20 167° | 0.023
4: H14-O1-C2-C3 51°; O1-C2-C3-C4 -77°; C2-C3-C4-F5 57°; O1-C2-C7-O8 48°; C2-C7-O8-H20 -42°; hydrogen bond O8-H···O1 2.10 Å | 0.050

O[C@H](CC(F)F)[C@H](O)c1ccc(Cl)cc1:

1: H16-O1-C2-C3 172°; O1-C2-C3-C4 59°; C2-C3-C4-F5 64°; O1-C2-C7-O8 -57°; C2-C7-O8-H22 177°; hydrogen bond O1-H···O8 2.19 Å | 0.000
2: H16-O1-C2-C3 172°; O1-C2-C3-C4 -52°; C2-C3-C4-F5 173°; O1-C2-C7-O8 -56°; C2-C7-O8-H22 175°; hydrogen bond O1-H···O8 2.15 Å | 0.007
3: H16-O1-C2-C3 -170°; O1-C2-C3-C4 62°; C2-C3-C4-F5 62°; O1-C2-C7-O8 56°; C2-C7-O8-H22 -40°; hydrogen bond O8-H···O1 2.23 Å | 0.043
4: H16-O1-C2-C3 -49°; O1-C2-C3-C4 77°; C2-C3-C4-F5 -177°; O1-C2-C7-O8 -168°; C2-C7-O8-H22 178° | 0.098

O[C@@H](CC(F)F)[C@H](O)c1ccc(Cl)cc1:

1: H16-O1-C2-C3 162°; O1-C2-C3-C4 -62°; C2-C3-C4-F5 -179°; O1-C2-C7-O8 -56°; C2-C7-O8-H22 45°; hydrogen bond O8-H···O1 2.26 Å | 0.000
2: H16-O1-C2-C3 174°; O1-C2-C3-C4 -63°; C2-C3-C4-F5 -64°; O1-C2-C7-O8 179°; C2-C7-O8-H22 -178° | 0.003
3: H16-O1-C2-C3 -175°; O1-C2-C3-C4 -162°; C2-C3-C4-F5 -62°; O1-C2-C7-O8 54°; C2-C7-O8-H22 -173°; hydrogen bond O1-H···O8 2.17 Å | 0.039
4: H16-O1-C2-C3 62°; O1-C2-C3-C4 -78°; C2-C3-C4-F5 53°; O1-C2-C7-O8 53°; C2-C7-O8-H22 -38°; hydrogen bond O8-H···O1 2.11 Å | 0.056
5: H16-O1-C2-C3 50°; O1-C2-C3-C4 -75°; C2-C3-C4-F5 59°; O1-C2-C7-O8 -179°; C2-C7-O8-H22 -173° | 0.058

O[C@H](CC(F)F)[C@H](O)c1ccc(F)cc1:

1: H16-O1-C2-C3 171°; O1-C2-C3-C4 60°; C2-C3-C4-F5 -179°; O1-C2-C7-O8 -56°; C2-C7-O8-H22 179°; hydrogen bond O1-H···O8 2.19 Å | 0.000
2: H16-O1-C2-C3 172°; O1-C2-C3-C4 -52°; C2-C3-C4-F5 -70°; O1-C2-C7-O8 -56°; C2-C7-O8-H22 176°; hydrogen bond O1-H···O8 2.15 Å | 0.008
3: H16-O1-C2-C3 172°; O1-C2-C3-C4 152°; C2-C3-C4-F5 -176°; O1-C2-C7-O8 -59°; C2-C7-O8-H22 178°; hydrogen bond O1-H···O8 2.20 Å | 0.087
4: H16-O1-C2-C3 56°; O1-C2-C3-C4 62°; C2-C3-C4-F5 -177°; O1-C2-C7-O8 -52°; C2-C7-O8-H22 37°; hydrogen bond O8-H···O1 2.16 Å | 0.106
5: H16-O1-C2-C3 -72°; O1-C2-C3-C4 152°; C2-C3-C4-F5 -178°; O1-C2-C7-O8 -59°; C2-C7-O8-H22 47°; hydrogen bond O8-H···O1 2.19 Å | 0.117

O[C@H](CC1CC1)[C@@H](O)C(F)(F)F:

1: H13-O1-C2-C3 -36°; O1-C2-C3-C4 55°; C2-C3-C4-C5 -89°; O1-C2-C7-O8 58°; C2-C7-O8-H23 -47°; hydrogen bond O8-H···O1 2.19 Å | 0.000
2: H13-O1-C2-C3 67°; O1-C2-C3-C4 59°; C2-C3-C4-C5 85°; O1-C2-C7-O8 66°; C2-C7-O8-H23 -163° | 0.040
3: H13-O1-C2-C3 -56°; O1-C2-C3-C4 55°; C2-C3-C4-C5 144°; O1-C2-C7-O8 58°; C2-C7-O8-H23 -48°; hydrogen bond O8-H···O1 2.20 Å | 0.044
4: H13-O1-C2-C3 39°; O1-C2-C3-C4 -42°; C2-C3-C4-C5 83°; O1-C2-C7-O8 -45°; C2-C7-O8-H23 36°; hydrogen bond O8-H···O1 2.07 Å | 0.063
5: H13-O1-C2-C3 -65°; O1-C2-C3-C4 179°; C2-C3-C4-C5 -76°; O1-C2-C7-O8 -53°; C2-C7-O8-H23 43°; hydrogen bond O8-H···O1 2.13 Å | 0.088

O[C@@H](CC1CC1)[C@@H](O)C(F)(F)F:

1: H13-O1-C2-C3 167°; O1-C2-C3-C4 -178°; C2-C3-C4-C5 -92°; O1-C2-C7-O8 -46°; C2-C7-O8-H23 34°; hydrogen bond O8-H···O1 2.14 Å | 0.000
2: H13-O1-C2-C3 165°; O1-C2-C3-C4 -62°; C2-C3-C4-C5 -153°; O1-C2-C7-O8 -43°; C2-C7-O8-H23 32°; hydrogen bond O8-H···O1 2.10 Å | 0.013
3: H13-O1-C2-C3 37°; O1-C2-C3-C4 -57°; C2-C3-C4-C5 159°; O1-C2-C7-O8 -48°; C2-C7-O8-H23 42°; hydrogen bond O8-H···O1 2.11 Å | 0.032
4: H13-O1-C2-C3 43°; O1-C2-C3-C4 -177°; C2-C3-C4-C5 -92°; O1-C2-C7-O8 -52°; C2-C7-O8-H23 45°; hydrogen bond O8-H···O1 2.18 Å | 0.071
5: H13-O1-C2-C3 48°; O1-C2-C3-C4 -59°; C2-C3-C4-C5 88°; O1-C2-C7-O8 54°; C2-C7-O8-H23 -40°; hydrogen bond O8-H···O1 2.08 Å | 0.085